**Torsional profiles of CP(C)c1ccon1, calculated (gas phase, the rest relaxed at each angle, atoms numbered as in the SMILES, hydrogens last, machine-learned potential, ±0.1 kcal/mol)**

C1-P2-C4-C5 angle (degrees): relative energy (kcal/mol)
0: 1.2
30: 0.7
60: 0.1
90: 0.2
120: 0.7
150: 0.3
180: 0.0
210: 0.3
240: 0.7
270: 0.2
300: 0.1
330: 0.7